## Computed enthalpies of isomers (isolated molecules, 298.15 K)

### C13H22O (±0.6 kcal/mol)

isomer	enthalpy above the lowest of these (kcal/mol)
C1CC[C@@H]2CCC[C@@H]3CCO[C@]23CC1	0.6
C1CC[C@@H]2CC[C@@H]3CCO[C@@H]3[C@H]2CC1	2.3
CC(=O)C[C@H]1CC[C@H](C2CCC2)CC1	9.3
C1CC[C@@H]2OCC[C@@]23CCCC[C@H]3C1	0.0

### C7H13NO (±0.19 kcal/mol)

isomer	enthalpy above the lowest of these (kcal/mol)
C[C@@H]1CCC[C@@H](C=O)N1	1.3
C[C@@H]1CCC[C@H](C=O)N1	0.0

### C5H10OS (±0.3 kcal/mol)

isomer	enthalpy above the lowest of these (kcal/mol)
O[C@@H](S)C1CCC1	21.9
CC[C@@H](C=O)SC	8.8
CC(=O)[C@@H](C)CS	0.6
CC(=O)CCCS	1.4
C1COCCSC1	15.2
SC1CCOCC1	8.9
CC(C)CC(O)=S	0.0
C[C@@H]1C[C@H]1SCO	27.0